## Geometry and vibrations (calculated, isolated molecules, Å, at the energy minimum)

### CCOC[C@H](C)N[C@](S)(NN)Oc1nnc(F)[nH]1, C8H17FN6O2S

35
CCOC[C@H](C)N[C@](S)(NN)Oc1nnc(F)[nH]1
C -1.7137 -3.6934 -1.5765
C -0.2557 -3.5930 -1.2041
O 0.0696 -2.2233 -1.0437
C 1.4247 -2.0267 -0.6935
C 1.6724 -0.5405 -0.5420
C 3.1253 -0.2782 -0.1835
N 0.7595 -0.0255 0.4880
C 0.1195 1.2072 0.1864
S -0.9601 1.2169 -1.3200
N 1.0888 2.2373 0.0112
N 1.7691 2.6402 1.1934
O -0.7495 1.3772 1.3627
C -1.5634 2.4280 1.3349
N -1.3481 3.6117 0.8422
N -2.5058 4.3704 1.0807
C -3.3092 3.5862 1.7016
F -4.5071 3.8902 2.1372
N -2.8001 2.3427 1.9072
H -1.9050 -3.1634 -2.5073
H -2.3366 -3.2593 -0.7965
H -1.9984 -4.7361 -1.7067
H 0.3777 -4.0292 -1.9841
H -0.0509 -4.1289 -0.2705
H 2.0828 -2.4317 -1.4689
H 1.6478 -2.5458 0.2485
H 1.4500 -0.0637 -1.5002
H 3.3606 -0.7112 0.7889
H 3.3155 0.7919 -0.1518
H 3.7892 -0.7141 -0.9308
H 0.0433 -0.7096 0.6938
H -0.9238 -0.1158 -1.4536
H 0.6686 3.0604 -0.3973
H 2.3092 1.8442 1.5066
H 1.0922 2.8433 1.9248
H -3.2383 1.5415 2.3230

Frequencies (harmonic, cm-1): 12, 30, 38, 58, 62, 82, 100, 124, 148, 162, 192, 207, 217, 226, 228, 253, 274, 283, 304, 328, 344, 360, 391, 410, 429, 457, 473, 490, 506, 528, 637, 667, 688, 718, 754, 762, 785, 825, 874, 899, 910, 915, 938, 956, 968, 978, 1023, 1030, 1042, 1066, 1119, 1139, 1153, 1164, 1171, 1188, 1197, 1205, 1224, 1270, 1299, 1308, 1333, 1358, 1391, 1400, 1414, 1416, 1453, 1466, 1487, 1494, 1507, 1509, 1511, 1518, 1521, 1538, 1555, 1611, 1656, 1686, 2682, 2978, 2993, 3028, 3032, 3039, 3049, 3050, 3112, 3132, 3135, 3138, 3443, 3542, 3559, 3573, 3676
Zero-point energy: 7.661 eV
Entropy at 298.15 K (vibrations below 60 cm^-1 counted as 60): 606.6 J/(mol K)
Rotational constants (GHz): 0.590, 0.209, 0.170

### O=C(c1cnc(/C=C\N2CCc3ccccc32)cn1)c1ncco1, C18H14N4O2

38
O=C(c1cnc(/C=C\N2CCc3ccccc32)cn1)c1ncco1
O -4.1233 -1.4003 -3.6740
C -2.9824 -1.6082 -3.3279
C -2.5270 -1.3818 -1.9251
C -1.2075 -1.1211 -1.5726
N -0.8416 -0.8293 -0.3216
C -1.8093 -0.8072 0.6047
C -1.5041 -0.5605 1.9971
C -0.4135 0.0243 2.5586
N 0.5616 0.7750 1.9869
C 0.4397 1.5331 0.7361
C 1.3800 2.7382 0.9215
C 2.2519 2.3218 2.0767
C 3.3965 2.8965 2.5957
C 3.9880 2.3308 3.7280
C 3.4301 1.2031 4.3206
C 2.2810 0.6080 3.7998
C 1.7036 1.1908 2.6804
C -3.1419 -1.1086 0.2350
N -3.5055 -1.3755 -1.0004
C -2.0018 -2.1044 -4.3331
N -0.8117 -2.5931 -4.1564
C -0.3903 -2.9412 -5.4270
C -1.3702 -2.6334 -6.3081
O -2.4097 -2.0979 -5.6210
H -0.4212 -1.1546 -2.3116
H -2.2292 -0.9441 2.7019
H -0.3026 -0.0625 3.6336
H -0.6022 1.8160 0.5932
H 0.7352 0.9067 -0.1023
H 1.9474 2.9435 0.0165
H 0.8206 3.6395 1.1775
H 3.8274 3.7758 2.1358
H 4.8861 2.7662 4.1411
H 3.9027 0.7663 5.1890
H 1.8757 -0.2904 4.2426
H -3.9197 -1.1182 0.9896
H 0.5720 -3.3824 -5.6092
H -1.4848 -2.7204 -7.3716

Frequencies (harmonic, cm-1): 19, 23, 28, 46, 64, 78, 90, 127, 147, 154, 189, 203, 209, 266, 275, 291, 320, 390, 408, 424, 428, 451, 530, 544, 550, 562, 573, 625, 632, 648, 654, 664, 720, 735, 753, 761, 772, 789, 812, 814, 819, 863, 872, 881, 892, 925, 937, 941, 945, 960, 965, 985, 989, 1001, 1032, 1045, 1048, 1079, 1117, 1121, 1144, 1165, 1173, 1177, 1186, 1198, 1218, 1240, 1249, 1278, 1285, 1301, 1322, 1325, 1335, 1354, 1360, 1392, 1398, 1412, 1484, 1491, 1502, 1514, 1524, 1529, 1537, 1550, 1580, 1607, 1641, 1655, 1674, 1733, 3049, 3070, 3106, 3124, 3154, 3161, 3181, 3186, 3189, 3201, 3210, 3217, 3276, 3305
Zero-point energy: 7.944 eV
Entropy at 298.15 K (vibrations below 60 cm^-1 counted as 60): 598.7 J/(mol K)
Rotational constants (GHz): 0.558, 0.095, 0.086

### CC(=O)OCCCCC=O, C7H12O3

22
CC(=O)OCCCCC=O
C 3.3720 -0.3842 1.5347
C 2.2090 -1.2957 1.2825
O 2.0369 -2.3713 1.7952
O 1.3565 -0.7568 0.3920
C 0.2043 -1.5629 0.0944
C -0.6509 -0.7917 -0.8820
C -1.1932 0.5066 -0.3021
C -2.0684 1.2488 -1.2942
C -2.6255 2.5409 -0.7691
O -2.4105 2.9763 0.3356
H 4.0365 -0.8411 2.2587
H 3.9027 -0.2004 0.6030
H 3.0130 0.5735 1.9054
H -0.3296 -1.7683 1.0223
H 0.5386 -2.5131 -0.3191
H -1.4783 -1.4405 -1.1806
H -0.0669 -0.5867 -1.7821
H -0.3686 1.1490 0.0045
H -1.7694 0.2973 0.6010
H -1.5193 1.4833 -2.2125
H -2.9184 0.6374 -1.6161
H -3.2706 3.0995 -1.4716

Frequencies (harmonic, cm-1): 35, 36, 56, 63, 110, 129, 169, 191, 217, 282, 299, 423, 498, 608, 646, 674, 694, 762, 874, 904, 926, 955, 980, 1032, 1073, 1077, 1107, 1127, 1152, 1208, 1262, 1287, 1296, 1316, 1335, 1383, 1403, 1418, 1424, 1430, 1460, 1481, 1484, 1488, 1508, 1518, 1783, 1800, 2921, 3015, 3030, 3046, 3055, 3059, 3066, 3075, 3109, 3114, 3141, 3182
Zero-point energy: 5.034 eV
Entropy at 298.15 K (vibrations below 60 cm^-1 counted as 60): 458.9 J/(mol K)
Rotational constants (GHz): 2.726, 0.483, 0.438

### C=Cc1c([N+](=O)[O-])[nH]c2cncnc12, C8H6N4O2

20
C=Cc1c([N+](=O)[O-])[nH]c2cncnc12
C -2.4086 0.8880 -1.5406
C -1.8801 -0.2791 -1.1499
C -0.6510 -0.3893 -0.3823
C -0.0189 -1.5346 0.0638
N -0.3711 -2.9160 -0.0902
O -1.3961 -3.1926 -0.6920
O 0.4026 -3.7320 0.4065
N 1.1280 -1.2710 0.7604
C 1.2832 0.0845 0.7906
C 2.2472 0.9168 1.3498
N 2.1292 2.2285 1.2159
C 1.0614 2.6949 0.5331
N 0.0905 1.9991 -0.0362
C 0.2059 0.6670 0.0965
H -3.3255 0.8937 -2.1109
H -1.9426 1.8317 -1.3026
H -2.3673 -1.2079 -1.4029
H 1.7120 -1.9913 1.1473
H 3.1015 0.5392 1.8979
H 0.9998 3.7705 0.4459

Frequencies (harmonic, cm-1): 65, 88, 97, 146, 193, 194, 271, 307, 368, 381, 417, 420, 454, 537, 586, 610, 640, 680, 714, 729, 777, 796, 818, 882, 925, 953, 970, 987, 1035, 1066, 1127, 1165, 1198, 1249, 1278, 1332, 1336, 1377, 1394, 1434, 1450, 1468, 1509, 1564, 1587, 1600, 1650, 1670, 3164, 3172, 3201, 3222, 3266, 3662
Zero-point energy: 3.855 eV
Entropy at 298.15 K (vibrations below 60 cm^-1 counted as 60): 434.6 J/(mol K)
Rotational constants (GHz): 1.229, 0.578, 0.393

### N#Cc1ccc(NC(=O)NC2CC2)cc1, C11H11N3O

26
N#Cc1ccc(NC(=O)NC2CC2)cc1
N -3.9336 2.2845 4.5924
C -3.1936 1.9259 3.7762
C -2.2822 1.4795 2.7656
C -2.6437 0.4415 1.9043
C -1.7583 0.0165 0.9324
C -0.4993 0.6142 0.7988
N 0.3235 0.1248 -0.2165
C 1.6121 0.5098 -0.5141
O 2.2304 1.3722 0.0775
N 2.1728 -0.2023 -1.5532
C 1.4307 -0.9671 -2.5022
C 1.0070 -2.3636 -2.1146
C 2.1194 -2.1526 -3.0999
C -0.1349 1.6526 1.6601
C -1.0282 2.0749 2.6335
H -3.6130 -0.0250 2.0003
H -2.0415 -0.7878 0.2656
H -0.0449 -0.6434 -0.7503
H 3.0369 0.2115 -1.8610
H 0.7579 -0.4153 -3.1490
H 0.0605 -2.7257 -2.4865
H 1.2851 -2.6961 -1.1259
H 3.1227 -2.3506 -2.7568
H 1.9296 -2.3676 -4.1391
H 0.8331 2.1118 1.5616
H -0.7483 2.8772 3.3006

Frequencies (harmonic, cm-1): 29, 39, 74, 98, 104, 130, 146, 210, 269, 284, 338, 382, 411, 449, 477, 509, 544, 548, 557, 586, 632, 659, 730, 767, 776, 788, 831, 845, 859, 868, 884, 960, 965, 998, 1003, 1036, 1055, 1068, 1090, 1138, 1144, 1197, 1208, 1211, 1226, 1248, 1270, 1322, 1330, 1352, 1406, 1442, 1454, 1467, 1511, 1548, 1571, 1633, 1661, 1778, 2278, 3128, 3148, 3161, 3173, 3206, 3210, 3242, 3257, 3259, 3621, 3622
Zero-point energy: 5.605 eV
Entropy at 298.15 K (vibrations below 60 cm^-1 counted as 60): 485.6 J/(mol K)
Rotational constants (GHz): 1.876, 0.251, 0.223

### C=CO/N=C\[C@H]1CSCC[C@H]1C, C9H15NOS

27
C=CO/N=C\[C@H]1CSCC[C@H]1C
C -1.5055 3.8909 1.7923
C -1.5690 3.2450 0.6337
O -1.1979 1.9312 0.5457
N -1.3579 1.4728 -0.7749
C -1.0226 0.2453 -0.8888
C -0.5296 -0.6791 0.1838
C -1.1601 -2.0658 0.0224
S -0.6884 -2.9088 -1.5041
C 1.1006 -2.8319 -1.2691
C 1.5945 -1.4121 -1.0396
C 1.0113 -0.7715 0.2189
C 1.6529 0.5834 0.4827
H -1.1659 3.4042 2.6936
H -1.7996 4.9263 1.8324
H -1.9004 3.6761 -0.2990
H -1.1388 -0.1344 -1.8968
H -0.8522 -0.2764 1.1449
H -0.8781 -2.6902 0.8720
H -2.2474 -1.9982 0.0046
H 1.3740 -3.4718 -0.4272
H 1.5360 -3.2613 -2.1699
H 2.6834 -1.4295 -0.9426
H 1.3619 -0.7972 -1.9127
H 1.2471 -1.4334 1.0611
H 2.7340 0.4784 0.5721
H 1.2704 1.0314 1.3983
H 1.4477 1.2766 -0.3339

Frequencies (harmonic, cm-1): 32, 78, 85, 109, 132, 150, 198, 243, 270, 295, 309, 321, 335, 434, 488, 508, 591, 617, 670, 692, 695, 731, 791, 834, 847, 876, 918, 937, 944, 966, 980, 1018, 1023, 1040, 1056, 1100, 1113, 1131, 1194, 1210, 1243, 1253, 1270, 1307, 1312, 1315, 1332, 1341, 1348, 1391, 1406, 1421, 1427, 1468, 1474, 1487, 1499, 1508, 1674, 1706, 2997, 3024, 3035, 3036, 3042, 3071, 3072, 3104, 3108, 3110, 3123, 3176, 3176, 3218, 3278
Zero-point energy: 6.243 eV
Entropy at 298.15 K (vibrations below 60 cm^-1 counted as 60): 466.4 J/(mol K)
Rotational constants (GHz): 1.764, 0.429, 0.380